Geometry, calculated (gas phase, Å, at the energy minimum)

O=C1[C@@H](O)CC[C@H]1[N+](=O)[O-], C5H7NO4

Rotational constants (GHz): 2.388, 1.088, 0.902

17
O=C1[C@@H](O)CC[C@H]1[N+](=O)[O-] C5H7NO4
H -1.9832 -0.8462 -0.0805
H 0.2664 -2.0078 0.6909
O -0.0894 2.3857 -0.7021
N -0.1273 1.5189 -1.5630
C -0.3714 0.1186 -1.1009
O 1.7656 -1.0073 1.6917
H -2.0120 0.9070 0.0958
C 0.9487 -0.3989 -0.5007
C -1.3623 0.0376 0.0636
C -0.5059 -0.1101 1.3312
O 0.0483 1.6889 -2.7554
H 2.5408 -0.9014 1.1274
H -1.0548 -0.5467 2.1605
H -0.6477 -0.4391 -1.9898
O 2.0466 -0.2672 -0.9675
H -0.1085 0.8567 1.6378
C 0.6461 -0.9886 0.8610

C(#Cc1ccccc1)N[C@]1(C#Cc2nn[nH]n2)CO1, C13H9N5O

Rotational constants (GHz): 1.792, 0.099, 0.095

28
C(#Cc1ccccc1)N[C@]1(C#Cc2nn[nH]n2)CO1 C13H9N5O
C -4.0242 0.9168 0.2660
N -7.0754 2.3050 -0.4232
H -7.7813 2.7283 -1.0016
C 4.9141 -1.9452 0.4147
C 1.7582 -0.2103 -0.5325
C 3.5706 -1.6005 0.3594
C -1.0595 -0.6093 1.6822
H -1.6749 -0.5383 2.5690
C 4.0805 0.1028 -1.2729
C 5.8429 -1.2766 -0.3762
O -1.5409 -1.5132 0.6728
H -1.1445 0.4845 -1.4922
C -1.5838 -0.1082 0.4155
H 0.0141 -0.6144 1.8196
H 6.1375 0.2671 -1.8387
H 3.7508 0.9013 -1.9218
N -0.7189 0.4327 -0.5792
N -7.2685 2.0692 0.8611
H 6.8875 -1.5499 -0.3348
C 3.1406 -0.5690 -0.4833
C 5.4208 -0.2555 -1.2214
H 2.8444 -2.1269 0.9621
C -2.9135 0.4564 0.3422
C -5.3366 1.4530 0.2152
N -6.1650 1.5232 1.2916
N -5.8947 1.9450 -0.8882
H 5.2348 -2.7415 1.0713
C 0.5849 0.0737 -0.5767